**Computed bond dissociation enthalpy by substituent (gas phase, 298.15 K, machine-learned potential, ±0.5 kcal/mol)**

substituent: molecule; product; bond dissociation enthalpy (kcal/mol)
cyclopropyl: OCC(O)CC1CC1; [O]CC(O)CC1CC1 + [H]; 105.8
4-chlorophenyl: OCC(O)Cc1ccc(Cl)cc1; [O]CC(O)Cc1ccc(Cl)cc1 + [H]; 106.0
4-cyanophenyl: N#Cc1ccc(CC(O)CO)cc1; N#Cc1ccc(CC(O)C[O])cc1 + [H]; 106.2
formyl: O=CCC(O)CO; [O]CC(O)CC=O + [H]; 106.4
2-thienyl: OCC(O)Cc1cccs1; [O]CC(O)Cc1cccs1 + [H]; 106.6

methoxy: COc1cnc(C(C)(C)C)nc1; COc1[c]nc(C(C)(C)C)nc1 + [H]; 104.2
aminomethyl: CC(C)(C)c1ncc(CN)cn1; CC(C)(C)c1n[c]c(CN)cn1 + [H]; 104.8
cyclopropyl: CC(C)(C)c1ncc(C2CC2)cn1; CC(C)(C)c1n[c]c(C2CC2)cn1 + [H]; 105.7
hydroxymethyl: CC(C)(C)c1ncc(CO)cn1; CC(C)(C)c1n[c]c(CO)cn1 + [H]; 106.0
acetoxy: CC(=O)Oc1cnc(C(C)(C)C)nc1; CC(=O)Oc1[c]nc(C(C)(C)C)nc1 + [H]; 106.7

H: Cc1ccc(CC(O)O)cc1; Cc1ccc([CH]C(O)O)cc1 + [H]; 90.3
methylthio: CSC(O)(O)Cc1ccc(C)cc1; CSC(O)(O)[CH]c1ccc(C)cc1 + [H]; 90.6
4-aminophenyl: Cc1ccc(CC(O)(O)c2ccc(N)cc2)cc1; Cc1ccc([CH]C(O)(O)c2ccc(N)cc2)cc1 + [H]; 91.1
methyl: Cc1ccc(CC(C)(O)O)cc1; Cc1ccc([CH]C(C)(O)O)cc1 + [H]; 91.2
2-oxopropyl: CC(=O)CC(O)(O)Cc1ccc(C)cc1; CC(=O)CC(O)(O)[CH]c1ccc(C)cc1 + [H]; 91.4